## Effects of one substituent, calculated (isolated molecules, 298.15 K, ±0.5 kcal/mol)

### Addition of water to the C≡N bond with O

substituent: molecule; product; reaction enthalpy (kcal/mol)
acetoxy: CC(=O)OC(O)(C#N)C[Si](C)(C)C; CC(=O)OC(O)(C[Si](C)(C)C)C(N)=O; -24.4
fluoromethyl: C[Si](C)(C)CC(O)(C#N)CF; C[Si](C)(C)CC(O)(CF)C(N)=O; -24.3
4-nitrophenyl: C[Si](C)(C)CC(O)(C#N)c1ccc([N+](=O)[O-])cc1; C[Si](C)(C)CC(O)(C(N)=O)c1ccc([N+](=O)[O-])cc1; -22.9
methoxymethyl: COCC(O)(C#N)C[Si](C)(C)C; COCC(O)(C[Si](C)(C)C)C(N)=O; -22.6
H: C[Si](C)(C)CC(O)C#N; C[Si](C)(C)CC(O)C(N)=O; -22.4
ethyl: CCC(O)(C#N)C[Si](C)(C)C; CCC(O)(C[Si](C)(C)C)C(N)=O; -21.5
allyl: C=CCC(O)(C#N)C[Si](C)(C)C; C=CCC(O)(C[Si](C)(C)C)C(N)=O; -21.3

### Bond dissociation enthalpy

substituent: molecule; product; bond dissociation enthalpy (kcal/mol)
propynyl: CC#CC(N)Cc1ccncc1; CC#C[C](N)Cc1ccncc1 + [H]; 81.7
dimethylamino: CN(C)C(N)Cc1ccncc1; CN(C)[C](N)Cc1ccncc1 + [H]; 90.6
acetamido: CC(=O)NC(N)Cc1ccncc1; CC(=O)N[C](N)Cc1ccncc1 + [H]; 92.0
H: NCCc1ccncc1; N[CH]Cc1ccncc1 + [H]; 92.1
hydroxy: NC(O)Cc1ccncc1; N[C](O)Cc1ccncc1 + [H]; 94.3
trifluoromethoxy: NC(Cc1ccncc1)OC(F)(F)F; N[C](Cc1ccncc1)OC(F)(F)F + [H]; 96.4
fluoro: NC(F)Cc1ccncc1; N[C](F)Cc1ccncc1 + [H]; 98.4

### Deprotonation enthalpy

substituent: molecule; product; deprotonation enthalpy (kcal/mol)
methylthio: CSCC(O)(O)SC; CSCC([O-])(O)SC; 345.0
acetamido: CSCC(O)(O)NC(C)=O; CSCC([O-])(O)NC(C)=O; 347.3
carbamoyl: CSCC(O)(O)C(N)=O; CSCC([O-])(O)C(N)=O; 350.9
trimethylsilyl: CSCC(O)(O)[Si](C)(C)C; CSCC([O-])(O)[Si](C)(C)C; 354.4
propynyl: CC#CC(O)(O)CSC; CC#CC([O-])(O)CSC; 355.4
tert-butyl: CSCC(O)(O)C(C)(C)C; CSCC([O-])(O)C(C)(C)C; 357.4
H: CSCC(O)O; CSCC([O-])O; 358.5